**Enthalpies of isomers of C6H5FN2O2 (calculated, isolated molecules, 298.15 K, ±0.02 eV)**

isomer: relative enthalpy (eV)
O=C(O)N(F)c1ccncc1: 1.879
COC(=O)c1ncc(F)cn1: 0.654
COC(=O)c1nccc(F)n1: 0.287
CC(=O)Oc1cnc(F)nc1: 0.085
COC(=O)c1cnc(F)nc1: 0.000